Calculated bonds broken and formed (gas phase, 298.15 K, bond dissociation enthalpies in kcal/mol, machine-learned potential, ±0.4 kcal/mol)

FCC1C=CC1 + Cl → ClC1C=CC1 + CF; broken C-C in FCC1C=CC1 83.2, Cl-H in Cl 103.0; formed C-Cl in ClC1C=CC1 76.5, C-H in CF 101.0; ΔH 186.2 - 177.5 = 8.7 kcal/mol